Enthalpies of homolysis of NCc1cc(CO)no1 (calculated, isolated molecules, 298.15 K, machine-learned potential, ±0.02 eV):

bond: radicals formed | enthalpy of homolysis (eV)
C-N: [NH2] (amino radical) + [CH2]c1cc(CO)no1 | 3.168
C-C: [CH2]N + OCc1c[c]on1 | 4.499
C-C: NCc1c[c]no1 + [CH2]O | 4.531
C-O: [CH2]c1cc(CN)on1 + [OH] (hydroxyl radical) | 3.641
N-H: [NH]Cc1cc(CO)no1 + [H] (hydrogen atom) | 4.408
C-H: N[CH]c1cc(CO)no1 + [H] (hydrogen atom) | 3.555
C-H: NCc1[c]c(CO)no1 + [H] (hydrogen atom) | 5.268
C-H: NCc1cc([CH]O)no1 + [H] (hydrogen atom) | 3.601
O-H: NCc1cc(C[O])no1 + [H] (hydrogen atom) | 4.604